Calculated bond lengths and angles (isolated molecules, atoms numbered as in the SMILES, hydrogens last):

CC[C@H]1C[C@@H]1COC

bond: length (Å)
C1-C2: 1.523
C2-C3: 1.504
C3-C4: 1.502
C4-C5: 1.507
C5-C6: 1.492
C6-O7: 1.413
O7-C8: 1.407
C5-C3: 1.499
C1-H9: 1.089
C1-H10: 1.090
C1-H11: 1.090
C2-H12: 1.093
C2-H13: 1.092
C3-H14: 1.084
C4-H15: 1.080
C4-H16: 1.081
C5-H17: 1.083
C6-H18: 1.099
C6-H19: 1.098
C8-H20: 1.095
C8-H21: 1.086
C8-H22: 1.095

angle: value (degrees)
C1-C2-C3: 111.7
C2-C3-C4: 120.6
C2-C3-C5: 119.4
C4-C3-C5: 60.3
C3-C4-C5: 59.8
C4-C5-C6: 118.7
C4-C5-C3: 60.0
C6-C5-C3: 119.4
C5-C6-O7: 109.2
C6-O7-C8: 111.3

C=CC[C@H]1CCC=C[C@H]1O

bond: length (Å)
C1=C2: 1.334
C2-C3: 1.497
C3-C4: 1.530
C4-C5: 1.522
C5-C6: 1.522
C6-C7: 1.500
C7=C8: 1.334
C8-C9: 1.499
C9-O10: 1.429
C9-C4: 1.533
C1-H11: 1.080
C1-H12: 1.084
C2-H13: 1.086
C3-H14: 1.092
C3-H15: 1.093
C4-H16: 1.097
C5-H17: 1.093
C5-H18: 1.092
C6-H19: 1.095
C6-H20: 1.091
C7-H21: 1.083
C8-H22: 1.082
C9-H23: 1.095
O10-H24: 0.961

angle: value (degrees)
C1-C2-C3: 124.6
C2-C3-C4: 113.2
C3-C4-C5: 111.2
C3-C4-C9: 112.0
C5-C4-C9: 110.1
C4-C5-C6: 110.6
C5-C6-C7: 111.2
C6-C7-C8: 123.3
C7-C8-C9: 123.5
C8-C9-O10: 107.3
C8-C9-C4: 112.0
O10-C9-C4: 112.2

C=CC[C@H]1CCC=C[C@@H]1O

bond: length (Å)
C1=C2: 1.332
C2-C3: 1.495
C3-C4: 1.529
C4-C5: 1.524
C5-C6: 1.523
C6-C7: 1.500
C7=C8: 1.335
C8-C9: 1.503
C9-O10: 1.426
C9-C4: 1.526
C1-H11: 1.081
C1-H12: 1.083
C2-H13: 1.086
C3-H14: 1.092
C3-H15: 1.094
C4-H16: 1.098
C5-H17: 1.090
C5-H18: 1.095
C6-H19: 1.092
C6-H20: 1.095
C7-H21: 1.084
C8-H22: 1.084
C9-H23: 1.094
O10-H24: 0.961

angle: value (degrees)
C1-C2-C3: 124.9
C2-C3-C4: 112.7
C3-C4-C5: 112.4
C3-C4-C9: 111.0
C5-C4-C9: 109.3
C4-C5-C6: 111.2
C5-C6-C7: 111.4
C6-C7-C8: 123.0
C7-C8-C9: 123.7
C8-C9-O10: 110.4
C8-C9-C4: 111.7
O10-C9-C4: 111.8

Nc1ccc([C@H]2CC[C@H](C=O)C2)cc1

bond: length (Å)
N1-C2: 1.399
C2:C3: 1.397
C3:C4: 1.387
C4:C5: 1.396
C5-C6: 1.504
C6-C7: 1.533
C7-C8: 1.539
C8-C9: 1.540
C9-C10: 1.509
C10=O11: 1.207
C9-C12: 1.541
C5:C13: 1.393
C13:C14: 1.390
C14:C2: 1.394
C12-C6: 1.532
N1-H15: 1.007
N1-H16: 1.006
C3-H17: 1.083
C4-H18: 1.083
C6-H19: 1.095
C7-H20: 1.089
C7-H21: 1.092
C8-H22: 1.089
C8-H23: 1.088
C9-H24: 1.093
C10-H25: 1.107
C12-H26: 1.091
C12-H27: 1.091
C13-H28: 1.083
C14-H29: 1.083

angle: value (degrees)
N1-C2-C3: 120.6
N1-C2-C14: 120.9
C3-C2-C14: 118.5
C2-C3-C4: 120.6
C3-C4-C5: 121.5
C4-C5-C6: 121.7
C4-C5-C13: 117.4
C6-C5-C13: 120.9
C5-C6-C7: 115.7
C5-C6-C12: 114.9
C7-C6-C12: 101.9
C6-C7-C8: 104.9
C7-C8-C9: 105.9
C8-C9-C10: 113.3

Nc1ccc([C@H]2CC[C@@H](C=O)C2)cc1

bond: length (Å)
N1-C2: 1.400
C2:C3: 1.397
C3:C4: 1.386
C4:C5: 1.398
C5-C6: 1.505
C6-C7: 1.537
C7-C8: 1.524
C8-C9: 1.544
C9-C10: 1.507
C10=O11: 1.208
C9-C12: 1.535
C5:C13: 1.392
C13:C14: 1.391
C14:C2: 1.393
C12-C6: 1.551
N1-H15: 1.007
N1-H16: 1.007
C3-H17: 1.083
C4-H18: 1.084
C6-H19: 1.093
C7-H20: 1.089
C7-H21: 1.093
C8-H22: 1.091
C8-H23: 1.091
C9-H24: 1.092
C10-H25: 1.107
C12-H26: 1.088
C12-H27: 1.088
C13-H28: 1.083
C14-H29: 1.083

angle: value (degrees)
N1-C2-C3: 120.5
N1-C2-C14: 120.9
C3-C2-C14: 118.5
C2-C3-C4: 120.7
C3-C4-C5: 121.2
C4-C5-C6: 121.0
C4-C5-C13: 117.7
C6-C5-C13: 121.3
C5-C6-C7: 113.9
C5-C6-C12: 114.8
C7-C6-C12: 104.2
C6-C7-C8: 103.6
C7-C8-C9: 102.5
C8-C9-C10: 107.4

C=C/C=N\B(O)O

bond: length (Å)
C1=C2: 1.336
C2-C3: 1.466
C3=N4: 1.268
N4-B5: 1.441
B5-O6: 1.362
B5-O7: 1.369
C1-H8: 1.079
C1-H9: 1.082
C2-H10: 1.084
C3-H11: 1.093
O6-H12: 0.959
O7-H13: 0.957

angle: value (degrees)
C1-C2-C3: 121.5
C2-C3-N4: 126.2
C3-N4-B5: 127.6
N4-B5-O6: 119.9
N4-B5-O7: 121.1
O6-B5-O7: 118.9